# Bond dissociation enthalpy by substituent (calculated, gas phase, 298.15 K, ±0.6 kcal/mol)

substituent: molecule, product, bond dissociation enthalpy (kcal/mol)
methoxycarbonyl: COC(=O)C(O)C(=O)COC(C)=O, COC(=O)[C](O)C(=O)COC(C)=O + [H], 81.9
hydroxymethyl: CC(=O)OCC(=O)C(O)CO, CC(=O)OCC(=O)[C](O)CO + [H], 84.5
H: CC(=O)OCC(=O)CO, CC(=O)OCC(=O)[CH]O + [H], 81.4
carbamoyl: CC(=O)OCC(=O)C(O)C(N)=O, CC(=O)OCC(=O)[C](O)C(N)=O + [H], 77.1
hydroxy: CC(=O)OCC(=O)C(O)O, CC(=O)OCC(=O)[C](O)O + [H], 72.7
ethyl: CCC(O)C(=O)COC(C)=O, CC[C](O)C(=O)COC(C)=O + [H], 79.3